**Conformers, computed (gas phase, atoms numbered as in the SMILES, hydrogens last, ±0.4 kJ/mol)**

OC[C@@H]1CCCC[C@@H]1O:

conformer	shape	ΔE (kJ/mol)
1	H10-O1-C2-C3 -70°; O1-C2-C3-C4 63°; C7-C8-O9-H23 -166°; C2 on C3 equatorial; O9 on C8 axial; hydrogen bond O9-H···O1 1.98 Å	0.0
2	H10-O1-C2-C3 177°; O1-C2-C3-C4 63°; C7-C8-O9-H23 -161°; C2 on C3 equatorial; O9 on C8 axial; hydrogen bond O9-H···O1 1.93 Å	1.1
3	H10-O1-C2-C3 -77°; O1-C2-C3-C4 174°; C7-C8-O9-H23 50°; C2 on C3 equatorial; O9 on C8 axial	5.1
4	H10-O1-C2-C3 -50°; O1-C2-C3-C4 -162°; C7-C8-O9-H23 49°; C2 on C3 axial; O9 on C8 equatorial; hydrogen bond O1-H···O9 1.97 Å	5.2
5	H10-O1-C2-C3 173°; O1-C2-C3-C4 171°; C7-C8-O9-H23 160°; C2 on C3 equatorial; O9 on C8 axial	5.5

CC(=O)NC[Si](C)(C)c1nnns1:

conformer	shape	ΔE (kJ/mol)
1	C1-C2-N4-C5 175°; C2-N4-C5-Si6 -94°; N4-C5-Si6-C7 55°; C5-Si6-C9-N10 21°	0.0
2	C1-C2-N4-C5 -176°; C2-N4-C5-Si6 95°; N4-C5-Si6-C7 -54°; C5-Si6-C9-N10 -27°	0.1
3	C1-C2-N4-C5 -171°; C2-N4-C5-Si6 84°; N4-C5-Si6-C7 72°; C5-Si6-C9-N10 76°	6.7

CC(C)(CNC(=O)c1c[nH]c(CN)c1)[C@@H]1CCS[C@@H]1[N+](=O)[O-]:

conformer	shape	ΔE (kJ/mol)
1	C1-C2-C4-N5 -178°; C2-C4-N5-C6 -102°; C4-N5-C6-O7 6°; N5-C6-C8-C9 -180°; N10-C11-C12-N13 -36°	0.0
2	C1-C2-C4-N5 -179°; C2-C4-N5-C6 -101°; C4-N5-C6-O7 9°; N5-C6-C8-C9 11°; N10-C11-C12-N13 37°	3.9
3	C1-C2-C4-N5 -63°; C2-C4-N5-C6 100°; C4-N5-C6-O7 -6°; N5-C6-C8-C9 17°; N10-C11-C12-N13 37°	4.5
4	C1-C2-C4-N5 61°; C2-C4-N5-C6 100°; C4-N5-C6-O7 -5°; N5-C6-C8-C9 8°; N10-C11-C12-N13 36°	6.3
5	C1-C2-C4-N5 -156°; C2-C4-N5-C6 97°; C4-N5-C6-O7 -5°; N5-C6-C8-C9 16°; N10-C11-C12-N13 -80°; hydrogen bond N5-H···O21 2.20 Å	8.7

CC(C)(CNC(=O)c1c[nH]c(CN)c1)[C@@H]1CCS[C@H]1[N+](=O)[O-]:

conformer	shape	ΔE (kJ/mol)
1	C1-C2-C4-N5 -70°; C2-C4-N5-C6 97°; C4-N5-C6-O7 -6°; N5-C6-C8-C9 15°; N10-C11-C12-N13 40°; hydrogen bond N5-H···O22 2.28 Å	0.0
2	C1-C2-C4-N5 -67°; C2-C4-N5-C6 97°; C4-N5-C6-O7 4°; N5-C6-C8-C9 177°; N10-C11-C12-N13 -39°	3.4
3	C1-C2-C4-N5 173°; C2-C4-N5-C6 99°; C4-N5-C6-O7 -8°; N5-C6-C8-C9 -174°; N10-C11-C12-N13 78°; hydrogen bond N5-H···O21 2.24 Å	8.4
4	C1-C2-C4-N5 -57°; C2-C4-N5-C6 101°; C4-N5-C6-O7 -1°; N5-C6-C8-C9 -177°; N10-C11-C12-N13 37°	10.3
5	C1-C2-C4-N5 177°; C2-C4-N5-C6 -123°; C4-N5-C6-O7 6°; N5-C6-C8-C9 -177°; N10-C11-C12-N13 36°	12.9

O=C(OCc1cncnc1[N+](=O)[O-])[C@@H]1C[C@@H]2CCS[C@@H]21:

conformer	shape	ΔE (kJ/mol)
1	O1-C2-O3-C4 7°; C2-O3-C4-C5 77°; O3-C4-C5-C6 70°; N9-C10-N11-O12 -45°; O1-C2-C14-C15 11°	0.0
2	O1-C2-O3-C4 1°; C2-O3-C4-C5 -174°; O3-C4-C5-C6 -126°; N9-C10-N11-O12 -127°; O1-C2-C14-C15 5°	6.2
3	O1-C2-O3-C4 3°; C2-O3-C4-C5 176°; O3-C4-C5-C6 -125°; N9-C10-N11-O12 -128°; O1-C2-C14-C15 3°	6.3
4	O1-C2-O3-C4 -4°; C2-O3-C4-C5 173°; O3-C4-C5-C6 -127°; N9-C10-N11-O12 57°; O1-C2-C14-C15 174°	9.1

COC(=O)COC(=O)/C=C/P(C)C:

conformer	shape	ΔE (kJ/mol)
1	C1-O2-C3-O4 -1°; O2-C3-C5-O6 -175°; C3-C5-O6-C7 74°; C5-O6-C7-O8 4°; O6-C7-C9-C10 -177°	0.0
2	C1-O2-C3-O4 1°; O2-C3-C5-O6 175°; C3-C5-O6-C7 -74°; C5-O6-C7-O8 -4°; O6-C7-C9-C10 -180°	4.0
3	C1-O2-C3-O4 0°; O2-C3-C5-O6 -173°; C3-C5-O6-C7 73°; C5-O6-C7-O8 4°; O6-C7-C9-C10 5°	6.3
4	C1-O2-C3-O4 3°; O2-C3-C5-O6 11°; C3-C5-O6-C7 71°; C5-O6-C7-O8 1°; O6-C7-C9-C10 -180°	6.3